# Computed reaction thermochemistry (gas phase, 298.15 K, ±1.8 kJ/mol)

reaction: type, ΔH (kJ/mol)
OC1CC(Br)C1 → OC1C=CC1 + Br: reverse of the addition of hydrogen bromide to the C=C bond, 93
OC1CCC1Br → OC1C=CC1 + Br: reverse of the addition of hydrogen bromide to the C=C bond, 99
OC1CC(Br)C1Br → OC1C=CC1 + BrBr: reverse of the addition of bromine to the C=C bond, 143
O=C1C=CC1 + [H][H] → OC1C=CC1: reverse of the loss of hydrogen from the alcohol, -46